Conformers (calculated, gas phase, atoms numbered as in the SMILES, hydrogens last, ±0.1 kcal/mol)

C#CCc1cccc(/C=C\O)c1

{"conformer": "1", "shape": "C2-C3-C4-C5 155°; C7-C8-C9-C10 -141°; C9-C10-O11-H21 4°", "delta_e_kcal_per_mol": 0.00}
{"conformer": "2", "shape": "C2-C3-C4-C5 94°; C7-C8-C9-C10 42°; C9-C10-O11-H21 5°", "delta_e_kcal_per_mol": 0.98}
{"conformer": "3", "shape": "C2-C3-C4-C5 85°; C7-C8-C9-C10 138°; C9-C10-O11-H21 -6°", "delta_e_kcal_per_mol": 1.08}
{"conformer": "4", "shape": "C2-C3-C4-C5 85°; C7-C8-C9-C10 -180°; C9-C10-O11-H21 179°", "delta_e_kcal_per_mol": 1.80}
{"conformer": "5", "shape": "C2-C3-C4-C5 -90°; C7-C8-C9-C10 -90°; C9-C10-O11-H21 0°", "delta_e_kcal_per_mol": 2.52}

CCP(=O)(OC)OC

{"conformer": "1", "shape": "C1-C2-P3-O4 54°; C2-P3-O5-C6 -96°; C2-P3-O7-C8 174°", "delta_e_kcal_per_mol": 0.00}
{"conformer": "2", "shape": "C1-C2-P3-O4 -179°; C2-P3-O5-C6 -176°; C2-P3-O7-C8 96°", "delta_e_kcal_per_mol": 0.12}
{"conformer": "3", "shape": "C1-C2-P3-O4 -60°; C2-P3-O5-C6 -110°; C2-P3-O7-C8 175°", "delta_e_kcal_per_mol": 0.15}
{"conformer": "4", "shape": "C1-C2-P3-O4 61°; C2-P3-O5-C6 -165°; C2-P3-O7-C8 -56°", "delta_e_kcal_per_mol": 1.71}
{"conformer": "5", "shape": "C1-C2-P3-O4 -54°; C2-P3-O5-C6 -164°; C2-P3-O7-C8 -56°", "delta_e_kcal_per_mol": 1.83}